Calculated positions (Å), molecules relaxed and distorted. Atoms in the order of the SMILES, hydrogens last

## CC(=O)C/C=C/C=C\C=C/C=O

34.6 kcal/mol higher:
atom  x (Å)   y (Å)   z (Å)
C1    1.268   3.291   3.295
C2    0.198   2.730   2.409
O3    -0.601  3.454   1.862
C4    0.164   1.181   2.302
C5    -0.794  0.733   1.180
C6    -0.375  -0.056  0.271
C7    -1.323  -0.512  -0.818
C8    -1.082  -1.427  -1.780
C9    0.304   -1.976  -1.983
C10   0.629   -2.806  -3.040
C11   -0.252  -3.275  -4.165
O12   -1.451  -3.058  -4.315
H13   1.412   2.783   4.155
H14   2.270   3.092   2.735
H15   1.132   4.295   3.571
H16   -0.171  0.825   3.299
H17   1.054   0.843   2.155
H18   -1.727  1.136   1.242
H19   0.628   -0.490  0.279
H20   -2.303  -0.109  -0.802
H21   -1.789  -1.610  -2.509
H22   1.046   -1.766  -1.342
H23   1.682   -3.278  -3.122
H24   0.196   -4.014  -4.896

Relaxed:
atom  x (Å)   y (Å)   z (Å)
C1    1.297   3.281   3.290
C2    0.190   2.725   2.432
O3    -0.627  3.435   1.893
C4    0.155   1.211   2.295
C5    -0.751  0.736   1.211
C6    -0.378  -0.111  0.241
C7    -1.290  -0.546  -0.796
C8    -1.025  -1.389  -1.822
C9    0.260   -2.005  -2.047
C10   0.586   -2.842  -3.060
C11   -0.298  -3.296  -4.142
O12   -1.469  -3.006  -4.283
H13   1.356   2.743   4.236
H14   2.250   3.140   2.778
H15   1.134   4.339   3.467
H16   -0.175  0.830   3.268
H17   1.172   0.838   2.156
H18   -1.762  1.125   1.219
H19   0.641   -0.479  0.233
H20   -2.294  -0.140  -0.730
H21   -1.809  -1.622  -2.524
H22   1.049   -1.779  -1.341
H23   1.597   -3.227  -3.105
H24   0.190   -3.962  -4.875

## C/N=C(\CC1CC1)[Si](C)(C)C

Relaxed:
atom  x (Å)   y (Å)   z (Å)
C1    -0.170  2.831   -1.398
N2    -0.746  1.921   -0.418
C3    -0.074  0.924   0.028
C4    1.342   0.568   -0.396
C5    1.346   -0.317  -1.620
C6    2.539   -1.182  -1.905
C7    1.243   -1.808  -1.464
Si8   -1.051  -0.155  1.244
C9    0.138   -1.051  2.380
C10   -2.176  0.946   2.238
C11   -2.054  -1.395  0.272
H12   -0.947  3.095   -2.112
H13   0.690   2.443   -1.946
H14   0.125   3.750   -0.890
H15   1.836   0.036   0.420
H16   1.925   1.471   -0.583
H17   0.841   0.097   -2.484
H18   3.348   -1.156  -1.190
H19   2.844   -1.314  -2.932
H20   1.200   -2.204  -0.460
H21   0.672   -2.361  -2.194
H22   -0.413  -1.628  3.126
H23   0.779   -0.349  2.915
H24   0.782   -1.746  1.840
H25   -1.602  1.648   2.844
H26   -2.808  0.359   2.906
H27   -2.812  1.525   1.570
H28   -1.419  -2.015  -0.361
H29   -2.612  -2.054  0.940
H30   -2.769  -0.880  -0.370

211.1 kcal/mol higher:
atom  x (Å)   y (Å)   z (Å)
C1    -0.280  3.023   -1.269
N2    -0.699  2.107   -0.239
C3    -0.082  0.951   0.069
C4    1.340   0.442   -0.405
C5    1.314   -0.596  -1.634
C6    2.538   -1.020  -1.947
C7    1.250   -1.814  -1.427
Si8   -1.093  -0.114  1.284
C9    0.073   -1.074  2.353
C10   -2.210  0.892   2.263
C11   -2.099  -1.430  0.410
H12   -0.908  3.138   -2.155
H13   0.615   2.395   -1.808
H14   0.185   3.952   -0.873
H15   1.844   -0.023  0.636
H16   2.048   1.493   -0.704
H17   0.970   0.191   -2.478
H18   3.571   -1.194  -1.019
H19   3.032   -1.139  -3.004
H20   1.259   -2.326  -0.449
H21   0.465   -2.424  -2.129
H22   -0.528  -1.568  3.159
H23   0.755   -0.324  2.968
H24   0.803   -1.855  1.849
H25   -1.580  1.859   2.807
H26   -2.814  0.508   2.721
H27   -2.765  1.570   1.548
H28   -1.494  -1.900  -0.336
H29   -2.635  -2.025  0.941
H30   -2.706  -0.803  -0.251

## OCC[C@@H]1CCC=C1B(O)O

Relaxed:
atom  x (Å)   y (Å)   z (Å)
O1    0.333   2.609   0.825
C2    -0.810  1.892   0.363
C3    -1.062  0.590   1.105
C4    -0.067  -0.554  0.850
C5    1.401   -0.259  1.232
C6    2.110   0.099   -0.083
C7    1.218   -0.533  -1.113
C8    0.026   -0.910  -0.624
B9    -1.124  -1.563  -1.445
O10   -0.996  -1.987  -2.739
O11   -2.338  -1.735  -0.846
H12   0.160   2.885   1.727
H13   -1.698  2.525   0.431
H14   -0.622  1.700   -0.692
H15   -1.095  0.798   2.180
H16   -2.058  0.238   0.825
H17   -0.440  -1.408  1.420
H18   1.845   -1.169  1.639
H19   1.491   0.524   1.981
H20   3.132   -0.278  -0.127
H21   2.153   1.180   -0.233
H22   1.521   -0.627  -2.152
H23   -0.114  -1.863  -3.088
H24   -2.964  -2.159  -1.437

77.9 kcal/mol higher:
atom  x (Å)   y (Å)   z (Å)
O1    0.486   2.554   0.858
C2    -0.796  1.972   0.419
C3    -1.045  0.522   1.027
C4    -0.040  -0.473  0.813
C5    1.525   -0.243  1.355
C6    2.219   0.158   -0.109
C7    1.225   -0.503  -1.102
C8    0.014   -1.036  -0.583
B9    -1.080  -1.550  -1.473
O10   -0.926  -2.042  -2.672
O11   -2.327  -1.664  -0.872
H12   0.236   2.981   1.708
H13   -1.635  2.587   0.402
H14   -0.546  1.704   -0.685
H15   -1.104  0.804   2.014
H16   -2.069  0.189   0.891
H17   -0.437  -1.449  1.421
H18   1.825   -1.187  1.647
H19   1.393   0.486   1.940
H20   3.132   -0.266  -0.141
H21   2.072   1.333   -0.289
H22   1.557   -0.757  -2.200
H23   -0.069  -1.765  -3.044
H24   -2.844  -2.148  -1.524

## COCC/C(=N\CC(C)(C)C)OC

11.8 kcal/mol higher:
atom  x (Å)   y (Å)   z (Å)
C1    -0.355  -3.543  -1.387
O2    -0.315  -2.155  -1.415
C3    -1.361  -1.643  -2.140
C4    -1.275  -0.138  -2.104
C5    -1.436  0.382   -0.701
N6    -0.655  0.781   0.159
C7    0.748   0.814   -0.178
C8    1.599   1.152   1.054
C9    1.258   2.512   1.617
C10   3.069   1.126   0.619
C11   1.386   0.077   2.130
O12   -2.808  0.289   -0.379
C13   -3.118  0.650   0.909
H14   -1.303  -3.914  -0.978
H15   0.401   -3.967  -0.813
H16   -0.279  -3.984  -2.408
H17   -1.215  -1.966  -3.248
H18   -2.328  -1.962  -1.808
H19   -0.282  0.200   -2.425
H20   -2.040  0.307   -2.707
H21   1.095   -0.134  -0.587
H22   0.977   1.626   -0.928
H23   1.416   3.297   0.896
H24   1.841   2.767   2.482
H25   0.212   2.527   1.894
H26   3.247   1.870   -0.199
H27   3.371   0.159   0.220
H28   3.740   1.416   1.456
H29   0.364   0.062   2.454
H30   2.051   0.270   2.979
H31   1.690   -0.912  1.730
H32   -4.238  0.516   1.023
H33   -2.895  1.682   1.145
H34   -2.633  0.014   1.631

Relaxed:
atom  x (Å)   y (Å)   z (Å)
C1    -0.358  -3.589  -1.397
O2    -0.300  -2.182  -1.411
C3    -1.342  -1.626  -2.184
C4    -1.249  -0.117  -2.089
C5    -1.483  0.367   -0.685
N6    -0.655  0.794   0.166
C7    0.759   0.826   -0.176
C8    1.620   1.136   1.050
C9    1.249   2.504   1.614
C10   3.080   1.139   0.611
C11   1.403   0.062   2.112
O12   -2.802  0.283   -0.386
C13   -3.149  0.648   0.946
H14   -1.300  -3.940  -0.964
H15   0.469   -3.942  -0.789
H16   -0.263  -3.999  -2.408
H17   -1.246  -1.945  -3.228
H18   -2.313  -1.969  -1.811
H19   -0.274  0.210   -2.440
H20   -2.013  0.321   -2.731
H21   1.077   -0.135  -0.593
H22   0.944   1.598   -0.932
H23   1.418   3.287   0.873
H24   1.857   2.734   2.492
H25   0.199   2.527   1.901
H26   3.255   1.888   -0.164
H27   3.372   0.165   0.215
H28   3.734   1.369   1.454
H29   0.364   0.052   2.436
H30   2.036   0.250   2.981
H31   1.647   -0.926  1.719
H32   -4.222  0.502   1.018
H33   -2.888  1.686   1.141
H34   -2.625  0.019   1.662

## CC(C)[C@@H]1N[C@@H]1c1cccs1

55.3 kcal/mol higher:
atom  x (Å)   y (Å)   z (Å)
C1    1.451   0.703   1.823
C2    1.122   0.810   0.283
C3    1.978   1.883   -0.408
C4    1.393   -0.559  -0.317
N5    0.958   -0.743  -1.733
C6    0.352   -1.515  -0.626
C7    -1.099  -1.225  -0.365
C8    -1.991  -0.644  -1.155
C9    -3.277  -0.725  -0.400
C10   -3.319  -1.074  0.926
S11   -1.578  -1.672  1.171
H12   0.839   -0.131  2.208
H13   2.380   0.368   1.993
H14   1.113   1.662   2.301
H15   0.066   1.087   0.140
H16   2.978   1.712   -0.120
H17   1.750   2.975   0.129
H18   1.629   2.095   -1.556
H19   2.386   -0.912  -0.214
H20   0.237   -0.082  -2.033
H21   0.594   -2.646  -0.674
H22   -1.912  -0.490  -2.174
H23   -4.224  -0.164  -0.901
H24   -4.139  -1.282  1.661

Relaxed:
atom  x (Å)   y (Å)   z (Å)
C1    1.382   0.724   1.769
C2    1.117   0.835   0.273
C3    1.960   1.944   -0.349
C4    1.410   -0.480  -0.401
N5    0.952   -0.734  -1.775
C6    0.350   -1.490  -0.663
C7    -1.062  -1.242  -0.302
C8    -2.066  -0.742  -1.086
C9    -3.314  -0.654  -0.408
C10   -3.238  -1.096  0.880
S11   -1.653  -1.611  1.274
H12   0.766   -0.050  2.225
H13   2.430   0.477   1.952
H14   1.169   1.667   2.272
H15   0.059   1.066   0.118
H16   3.022   1.743   -0.204
H17   1.734   2.906   0.111
H18   1.780   2.027   -1.421
H19   2.407   -0.866  -0.215
H20   0.313   0.013   -2.034
H21   0.646   -2.532  -0.653
H22   -1.919  -0.465  -2.120
H23   -4.222  -0.288  -0.859
H24   -4.023  -1.147  1.615

## CO/C=N\C(=O)CC(C)C

116.5 kcal/mol higher:
atom  x (Å)   y (Å)   z (Å)
C1    -2.223  -1.363  1.194
O2    -2.227  -0.871  2.490
C3    -1.301  -0.049  3.008
N4    -0.521  0.779   2.190
C5    -0.422  0.813   0.806
O6    -1.528  1.501   0.156
C7    0.987   0.694   0.251
C8    1.010   0.568   -1.136
C9    2.612   0.691   -1.762
C10   0.215   -0.472  -1.806
H11   -1.275  -1.562  0.758
H12   -2.969  -2.308  1.118
H13   -2.682  -0.614  0.664
H14   -1.298  0.046   3.931
H15   1.218   -0.425  0.649
H16   1.671   1.585   0.575
H17   0.495   1.594   -1.412
H18   2.921   -0.345  -1.327
H19   3.090   1.535   -1.291
H20   2.476   0.668   -2.869
H21   0.615   -1.441  -1.545
H22   0.292   -0.454  -2.938
H23   -0.878  -0.401  -1.609

Relaxed:
atom  x (Å)   y (Å)   z (Å)
C1    -2.245  -1.313  1.133
O2    -2.149  -0.978  2.519
C3    -1.316  -0.001  2.888
N4    -0.561  0.752   2.211
C5    -0.470  0.944   0.835
O6    -1.355  1.455   0.183
C7    0.898   0.622   0.279
C8    0.979   0.647   -1.241
C9    2.436   0.592   -1.683
C10   0.187   -0.500  -1.856
H11   -1.258  -1.529  0.726
H12   -2.858  -2.205  1.095
H13   -2.704  -0.502  0.574
H14   -1.322  0.086   3.968
H15   1.218   -0.349  0.671
H16   1.583   1.355   0.715
H17   0.540   1.588   -1.579
H18   2.909   -0.329  -1.335
H19   3.004   1.432   -1.284
H20   2.514   0.615   -2.769
H21   0.589   -1.461  -1.524
H22   0.250   -0.474  -2.943
H23   -0.865  -0.446  -1.581